Geometry of C=CCN(c1ccc(Cl)cn1)[C@H]1CCC[C@H]2SCNC[C@H]21, C16H22ClN3S (computed, gas phase, Å, at the energy minimum)

43
C16H22ClN3S
H -0.95 0.27 1.50
C -0.15 -0.43 1.27
N 0.98 0.50 3.23
C -2.24 1.25 -0.65
N 0.10 0.62 -0.98
H 0.90 -0.44 5.09
N -0.65 2.65 -1.77
H 2.17 0.49 -0.88
H -4.23 2.01 -0.51
S -0.64 -1.58 3.74
H 1.90 -1.47 -0.38
C 0.49 -3.04 0.01
Cl -4.12 4.57 -1.83
C -0.93 1.51 -1.13
H -1.34 4.46 -2.49
H 1.76 1.06 3.55
C 1.13 0.20 1.81
C 0.75 0.20 -3.77
H 2.00 -0.45 1.63
H 2.63 0.99 -3.30
C 0.91 -0.70 4.03
H -0.49 -3.36 -0.35
C 1.41 1.00 -1.47
C -0.10 -0.63 -0.26
H 0.87 -1.84 -1.75
H 0.99 0.04 -4.81
H -1.09 -1.01 -0.56
H 1.55 2.07 -1.31
C -2.91 3.36 -1.54
C -3.23 2.19 -0.87
H 1.30 1.14 1.29
C 0.46 -2.89 1.53
C -1.61 3.55 -1.97
C 0.88 -1.73 -0.67
H 1.47 -2.69 1.90
H -1.50 -2.05 1.63
C 1.65 0.72 -2.93
H -0.24 -0.06 -3.43
H 1.20 -3.82 -0.27
H 1.74 -1.39 3.85
H -2.47 0.35 -0.11
H 0.14 -3.82 2.00
C -0.49 -1.77 1.94

Rotational constants (GHz): 0.391, 0.155, 0.128